Isomers (computed, gas phase, 298.15 K, ±1.7 kJ/mol):

C3H3FO2:

isomer: relative enthalpy (kJ/mol)
O=CCC(=O)F: 0.0
O=C(F)[C@H]1CO1: 99.9
O=C=C(O)CF: 150.8
O=C[C@H]1O[C@H]1F: 152.8

C8H10O3S:

CC(=O)OC[C@H](O)c1cccs1: 0.0
CC(=O)O[C@H](CS)c1ccco1: 33.7
O=C(CCO)[C@H](O)c1cccs1: 46.0
CO[C@H](O)C(=O)Cc1cccs1: 68.1
COCC(=O)[C@H](O)c1cccs1: 102.5
OC(O)(Cc1cccs1)[C@H]1CO1: 112.3